Conformers (calculated, isolated molecules, atoms numbered as in the SMILES, hydrogens last, ±0.1 kcal/mol)

**Nc1ccccc1C(=O)O/C=N/O**

| conformer | shape | ΔE (kcal/mol) |
| --- | --- | --- |
| 1 | H14-N1-C2-C3 -169°; C6-C7-C8-O9 177°; C7-C8-O10-C11 179°; C8-O10-C11-N12 -179°; C11-N12-O13-H21 180°; hydrogen bond N1-H···O9 1.95 Å | 0.00 |
| 2 | H14-N1-C2-C3 165°; C6-C7-C8-O9 5°; C7-C8-O10-C11 -179°; C8-O10-C11-N12 -177°; C11-N12-O13-H21 -180° | 2.57 |

**Nc1ccccc1C(=O)O/C=N\O**

| conformer | shape | ΔE (kcal/mol) |
| --- | --- | --- |
| 1 | H14-N1-C2-C3 -15°; C6-C7-C8-O9 178°; C7-C8-O10-C11 179°; C8-O10-C11-N12 -179°; C11-N12-O13-H21 180°; hydrogen bond N1-H···O9 1.95 Å | 0.00 |
| 2 | H14-N1-C2-C3 -168°; C6-C7-C8-O9 -2°; C7-C8-O10-C11 -179°; C8-O10-C11-N12 180°; C11-N12-O13-H21 179° | 1.40 |

**Nc1ccccc1[C@H](N)n1nccn1**

| conformer | shape | ΔE (kcal/mol) |
| --- | --- | --- |
| 1 | H15-N1-C2-C3 -15°; C6-C7-C8-N9 119°; C7-C8-N9-H22 179°; C7-C8-N10-N11 -89°; hydrogen bond N1-H···N9 2.18 Å | 0.00 |
| 2 | H15-N1-C2-C3 -136°; C6-C7-C8-N9 -125°; C7-C8-N9-H22 -52°; C7-C8-N10-N11 -107°; hydrogen bond N1-H···N14 2.05 Å | 1.05 |
| 3 | H15-N1-C2-C3 142°; C6-C7-C8-N9 20°; C7-C8-N9-H22 171°; C7-C8-N10-N11 -92°; hydrogen bond N1-H···N11 2.10 Å | 1.54 |

**Nc1ccccc1[C@H](O)C1(C=O)CCCCC1**

| conformer | shape | ΔE (kcal/mol) |
| --- | --- | --- |
| 1 | H18-N1-C2-C3 155°; C6-C7-C8-O9 -142°; C7-C8-O9-H25 170°; C7-C8-C10-C11 -176°; C8-C10-C11-O12 -8°; C8 on C10 equatorial; C11 on C10 axial; hydrogen bond N1-H···O9 1.97 Å; hydrogen bond O9-H···O12 1.95 Å | 0.00 |
| 2 | H18-N1-C2-C3 139°; C6-C7-C8-O9 39°; C7-C8-O9-H25 53°; C7-C8-C10-C11 -49°; C8-C10-C11-O12 -72°; C8 on C10 equatorial; C11 on C10 axial; hydrogen bond N1-H···O12 2.11 Å | 0.04 |
| 3 | H18-N1-C2-C3 25°; C6-C7-C8-O9 -143°; C7-C8-O9-H25 67°; C7-C8-C10-C11 -52°; C8-C10-C11-O12 -89°; C8 on C10 equatorial; C11 on C10 axial; hydrogen bond N1-H···O9 2.05 Å | 0.85 |
| 4 | H18-N1-C2-C3 -29°; C6-C7-C8-O9 -145°; C7-C8-O9-H25 50°; C7-C8-C10-C11 -178°; C8-C10-C11-O12 -125°; C8 on C10 equatorial; C11 on C10 axial; hydrogen bond N1-H···O9 2.14 Å | 1.05 |
| 5 | H18-N1-C2-C3 4°; C6-C7-C8-O9 -139°; C7-C8-O9-H25 -30°; C7-C8-C10-C11 47°; C8-C10-C11-O12 88°; C8 on C10 equatorial; C11 on C10 axial; hydrogen bond N1-H···O12 2.13 Å | 1.36 |

**Nc1ccccc1/C=N/O**

| conformer | shape | ΔE (kcal/mol) |
| --- | --- | --- |
| 1 | H11-N1-C2-C3 -167°; C6-C7-C8-N9 178°; C8-N9-O10-H18 -178°; hydrogen bond N1-H···N9 2.00 Å | 0.00 |
| 2 | H11-N1-C2-C3 143°; C6-C7-C8-N9 -23°; C8-N9-O10-H18 179° | 4.13 |

**Nc1ccccc1/C=N\c1ccc2ocnc2c1**

| conformer | shape | ΔE (kcal/mol) |
| --- | --- | --- |
| 1 | H19-N1-C2-C3 -22°; C6-C7-C8-N9 131°; C8-N9-C10-C11 -50° | 0.00 |
| 2 | H19-N1-C2-C3 153°; C6-C7-C8-N9 -130°; C8-N9-C10-C11 -136° | 0.04 |
| 3 | H19-N1-C2-C3 -146°; C6-C7-C8-N9 43°; C8-N9-C10-C11 -127° | 0.25 |
| 4 | H19-N1-C2-C3 16°; C6-C7-C8-N9 -42°; C8-N9-C10-C11 -58° | 0.39 |
| 5 | H19-N1-C2-C3 29°; C6-C7-C8-N9 45°; C8-N9-C10-C11 -128° | 0.93 |